Bond dissociation enthalpies, computed (isolated molecules, 298.15 K, ±2 kJ/mol):

COCc1cc(F)c[nH]1

bond  radicals formed             bond dissociation enthalpy (kJ/mol)
C-O   C[O] + [CH2]c1cc(F)c[nH]1   297
C-H   CO[CH]c1cc(F)c[nH]1 + [H]   350
C-O   [CH3] + [O]Cc1cc(F)c[nH]1   351
N-H   COCC1=CC(F)=C[N]1 + [H]     383
C-H   [CH2]OCc1cc(F)c[nH]1 + [H]  405
C-C   [CH2]OC + Fc1c[c][nH]c1     452
C-H   COCc1[c]c(F)c[nH]1 + [H]    507
C-H   COCc1cc(F)[c][nH]1 + [H]    509
C-F   COCc1c[c]c[nH]1 + [F]       535

CC(C)C1CC(C(F)(F)F)CO1

bond  radicals formed                   bond dissociation enthalpy (kJ/mol)
C-C   C[CH]C + FC(F)(F)C1C[CH]OC1       359
C-C   [CH3] + C[CH]C1CC(C(F)(F)F)CO1    376
C-H   CC(C)C1CC(C(F)(F)F)[CH]O1 + [H]   394
C-H   CC(C)[C]1CC(C(F)(F)F)CO1 + [H]    396
C-H   C[C](C)C1CC(C(F)(F)F)CO1 + [H]    410
C-C   CC(C)C1C[CH]CO1 + F[C](F)F        415
C-H   CC(C)C1C[C](C(F)(F)F)CO1 + [H]    416
C-H   CC(C)C1[CH]C(C(F)(F)F)CO1 + [H]   418
C-H   [CH2]C(C)C1CC(C(F)(F)F)CO1 + [H]  428
C-F   CC(C)C1CC([C](F)F)CO1 + [F]       535

CC(=O)CC(=O)c1cccc([N+](=O)[O-])c1

bond  radicals formed                               bond dissociation enthalpy (kJ/mol)
C-N   CC(=O)CC(=O)c1c[c]ccc1 + O=[N+][O-]           302
C-C   C[C]=O + [CH2]C(=O)c1cccc([N+](=O)[O-])c1     321
C-C   [CH2]C(C)=O + O=[C]c1cccc([N+](=O)[O-])c1     329
C-C   [CH3] + O=[C]CC(=O)c1cccc([N+](=O)[O-])c1     360
C-H   CC(=O)[CH]C(=O)c1cccc([N+](=O)[O-])c1 + [H]   394
C-H   [CH2]C(=O)CC(=O)c1cccc([N+](=O)[O-])c1 + [H]  402
C-C   CC(=O)C[C]=O + O=[N+]([O-])c1c[c]ccc1         412
C-H   CC(=O)CC(=O)c1[c]ccc([N+](=O)[O-])c1 + [H]    475
C-H   CC(=O)CC(=O)c1c[c]cc([N+](=O)[O-])c1 + [H]    476
C-H   CC(=O)CC(=O)c1[c]c([N+](=O)[O-])ccc1 + [H]    479
C-H   CC(=O)CC(=O)c1cc[c]c([N+](=O)[O-])c1 + [H]    484

O=C(O)N(Cc1ccccc1)[N+](=O)[O-]

bond  radicals formed                          bond dissociation enthalpy (kJ/mol)
N-N   O=C(O)[N]Cc1ccccc1 + O=[N+][O-]          201
C-N   O=C(O)[N][N+](=O)[O-] + [CH2]c1ccccc1    349
C-N   O=[C]O + O=[N+]([O-])[N]Cc1ccccc1        378
C-H   O=C(O)N([CH]c1ccccc1)[N+](=O)[O-] + [H]  379
C-C   [CH2]N(C(=O)O)[N+](=O)[O-] + [c]1ccccc1  415
C-O   O=[C]N(Cc1ccccc1)[N+](=O)[O-] + [OH]     453
O-H   [O]C(=O)N(Cc1ccccc1)[N+](=O)[O-] + [H]   468
C-H   O=C(O)N(Cc1c[c]ccc1)[N+](=O)[O-] + [H]   473
C-H   O=C(O)N(Cc1cc[c]cc1)[N+](=O)[O-] + [H]   473
C-H   O=C(O)N(Cc1[c]cccc1)[N+](=O)[O-] + [H]   476

COc1n[nH]c2c1CCCC(CN)C2

bond  radicals formed                     bond dissociation enthalpy (kJ/mol)
C-O   [CH3] + NCC1CCCc2c([O])n[nH]c2C1    262
C-C   COc1n[nH]c2c1CCC[CH]C2 + [CH2]N     342
C-N   [CH2]C1CCCc2c(OC)n[nH]c2C1 + [NH2]  361
C-H   COc1n[nH]c2c1CCCC(CN)[CH]2 + [H]    369
C-H   COc1n[nH]c2c1[CH]CCC(CN)C2 + [H]    374
C-H   COc1n[nH]c2c1CCCC([CH]N)C2 + [H]    388
N-H   COC1=N[N]C2=C1CCCC(CN)C2 + [H]      403
C-H   COc1n[nH]c2c1CCC[C](CN)C2 + [H]     405
C-H   COc1n[nH]c2c1CC[CH]C(CN)C2 + [H]    410
C-H   [CH2]Oc1n[nH]c2c1CCCC(CN)C2 + [H]   411
C-H   COc1n[nH]c2c1C[CH]CC(CN)C2 + [H]    412
N-H   COc1n[nH]c2c1CCCC(C[NH])C2 + [H]    416
C-O   C[O] + NCC1CCCc2[c]n[nH]c2C1        451

C1CC2CCC2C1

bond  radicals formed       bond dissociation enthalpy (kJ/mol)
C-H   [CH]1CCC2CCC12 + [H]  409
C-H   [CH]1CC2CCCC12 + [H]  414
C-H   [CH]1CC2CCC2C1 + [H]  414
C-H   C1C[C]2CCC2C1 + [H]   427

COC(=O)c1ccc(C(CCO)c2nnco2)cc1

bond  radicals formed                            bond dissociation enthalpy (kJ/mol)
C-C   COC(=O)c1ccc([CH]c2nnco2)cc1 + [CH2]CO     301
C-H   COC(=O)c1ccc([C](CCO)c2nnco2)cc1 + [H]     349
C-O   [CH3] + [O]C(=O)c1ccc(C(CCO)c2nnco2)cc1    367
C-C   [CH2]C(c1ccc(C(=O)OC)cc1)c1nnco1 + [CH2]O  373
C-C   COC(=O)c1cc[c]cc1 + OCC[CH]c1nnco1         383
C-H   COC(=O)c1ccc(C(C[CH]O)c2nnco2)cc1 + [H]    399
C-O   [CH2]CC(c1ccc(C(=O)OC)cc1)c1nnco1 + [OH]   399
C-H   [CH2]OC(=O)c1ccc(C(CCO)c2nnco2)cc1 + [H]   416
C-H   COC(=O)c1ccc(C([CH]CO)c2nnco2)cc1 + [H]    420
C-O   C[O] + O=[C]c1ccc(C(CCO)c2nnco2)cc1        421
C-C   COC(=O)c1ccc([CH]CCO)cc1 + [c]1nnco1       432
O-H   COC(=O)c1ccc(C(CC[O])c2nnco2)cc1 + [H]     440
C-C   CO[C]=O + OCCC(c1cc[c]cc1)c1nnco1          452
C-H   COC(=O)c1c[c]c(C(CCO)c2nnco2)cc1 + [H]     475
C-H   COC(=O)c1[c]cc(C(CCO)c2nnco2)cc1 + [H]     477
C-H   COC(=O)c1ccc(C(CCO)c2nn[c]o2)cc1 + [H]     505

O=C1CC(Cl)CCN1Cc1ccccc1

bond  radicals formed                   bond dissociation enthalpy (kJ/mol)
C-N   O=C1CC(Cl)CC[N]1 + [CH2]c1ccccc1  345
C-Cl  O=C1C[CH]CCN1Cc1ccccc1 + [Cl]     355
C-H   O=C1CC(Cl)CCN1[CH]c1ccccc1 + [H]  370
C-H   O=C1CC(Cl)C[CH]N1Cc1ccccc1 + [H]  383
C-H   O=C1[CH]C(Cl)CCN1Cc1ccccc1 + [H]  395
C-H   O=C1C[C](Cl)CCN1Cc1ccccc1 + [H]   405
C-C   [CH2]N1CCC(Cl)CC1=O + [c]1ccccc1  407
C-H   O=C1CC(Cl)[CH]CN1Cc1ccccc1 + [H]  413
C-H   O=C1CC(Cl)CCN1Cc1[c]cccc1 + [H]   470
C-H   O=C1CC(Cl)CCN1Cc1c[c]ccc1 + [H]   471
C-H   O=C1CC(Cl)CCN1Cc1cc[c]cc1 + [H]   472